# Heats of reaction, calculated (gas phase, 298.15 K, from a machine-learned potential, ±0.7 kcal/mol)

| reaction | type | heat of reaction (kcal/mol) | Gibbs energy of reaction (kcal/mol) | log10 K |
| --- | --- | --- | --- | --- |
| CCC(=O)c1ccccc1 + O=C=O (carbon dioxide) ⇌ CCC(=O)c1cccc(C(=O)O)c1 | reverse of the loss of carbon dioxide | 4.0 | 14.7 | -10.8 |
| CCC(=O)c1cccc(C(=O)NC)c1 + O (water) ⇌ CCC(=O)c1cccc(C(=O)O)c1 + CN (methylamine) | reverse of the condensation of the acid with methylamine | 6.0 | 5.4 | -4.0 |
| CC(=O)NCC(C)(CCl)C(F)(F)F + Cl (hydrogen chloride) ⇌ CC(=O)NCC(C)(C)C(F)(F)F + ClCl (chlorine) | reverse of the chlorination of a saturated carbon | 24.7 | 23.9 | -17.6 |
| CC(=O)O (acetic acid) + CC(C)(CN)C(F)(F)F ⇌ CC(=O)NCC(C)(C)C(F)(F)F + O (water) | reverse of the hydrolysis of the C(=O)-N bond | -6.7 | -5.4 | 3.9 |
| C#CC1(Cl)COC(=O)C1S + Cl (hydrogen chloride) ⇌ C#CC1COC(=O)C1S + ClCl (chlorine) | reverse of the chlorination of a saturated carbon | 25.9 | 24.9 | -18.3 |
| C#CC1COC(=O)C1(S)Cl + Cl (hydrogen chloride) ⇌ C#CC1COC(=O)C1S + ClCl (chlorine) | reverse of the chlorination of a saturated carbon | 25.8 | 24.7 | -18.1 |
| CSc1onc2nc(Cl)c(NC(C)=O)nc12 + Cl (hydrogen chloride) ⇌ CSc1onc2ncc(NC(C)=O)nc12 + ClCl (chlorine) | reverse of the chlorination of the aromatic ring | 28.6 | 27.4 | -20.1 |
| CSc1onc2ncc(NC(=O)CCl)nc12 + Cl (hydrogen chloride) ⇌ CSc1onc2ncc(NC(C)=O)nc12 + ClCl (chlorine) | reverse of the chlorination of a saturated carbon | 25.9 | 24.7 | -18.1 |
| C#CC(O)=CC(CBr)=NC + O (water) ⇌ C#CC(O)=CC(=O)CBr + CN (methylamine) | reverse of the imine formation with methylamine | 2.7 | 1.3 | -0.9 |
| C#CC(O)C(Br)C(=O)CBr ⇌ C#CC(O)=CC(=O)CBr + Br (hydrogen bromide) | reverse of the addition of hydrogen bromide to the C=C bond | -1.6 | -12.4 | 9.1 |
| O=C1OC(C2CC2)CC1c1ccc([N+](=O)[O-])cc1 + O (water) ⇌ O=C1OC(C2CC2)CC1c1ccccc1 + O[N+](=O)[O-] (nitric acid) | reverse of the nitration of the aromatic ring with nitric acid | 30.5 | 28.9 | -21.2 |
| O=C1OC(C2CC2)CC1c1ccccc1[N+](=O)[O-] + O (water) ⇌ O=C1OC(C2CC2)CC1c1ccccc1 + O[N+](=O)[O-] (nitric acid) | reverse of the nitration of the aromatic ring with nitric acid | 28.6 | 26.7 | -19.6 |